Isomers (calculated, isolated molecules, 298.15 K):

C6H8O4S (±0.009 eV):

isomer,enthalpy above the lowest of these (eV)
CC(=O)O[C@@H]1C[C@@H](S)C(=O)O1,0.000
CC(=O)O[C@@H]1C[C@H](S)C(=O)O1,0.018

C12H13N5OS (±0.013 eV):

isomer,enthalpy above the lowest of these (eV)
O=C(N[C@@H]1CCc2n[nH]cc2[C@@H]1S)c1ccnnc1,0.000
O=C(N[C@@H]1CCc2n[nH]cc2[C@H]1S)c1ccnnc1,0.044

C11H10N4O2S (±0.03 eV):

isomer,enthalpy above the lowest of these (eV)
NC(=O)c1cnccc1NC(=O)Nc1ccsc1,0.000
O=S(=O)(c1cnccn1)[C@@H]1CCc2cnncc21,3.188
CC#Cc1nnoc1NC(=O)c1sncc1CC,4.407

C11H12N6O3S4 (±0.015 eV):

isomer,enthalpy above the lowest of these (eV)
O=S(=O)(N[C@@]12CSC[C@]1(/N=N/c1cnoc1)CCS2)c1cnsn1,0.000
O=S(=O)(N[C@@]12CSC[C@@]1(/N=N/c1cnoc1)CCS2)c1cnsn1,0.174

C10H14O3 (±0.01 eV):

isomer,enthalpy above the lowest of these (eV)
C=C(CO/C=C\CC(C)=O)C(C)=O,0.000
C=C(CO/C=C/CC(C)=O)C(C)=O,0.040

C15H12F2O (±0.03 eV):

isomer,enthalpy above the lowest of these (eV)
C=Cc1ccccc1OC(F)(F)c1ccccc1,0.000
O[C@@H](/C=C/c1ccc(F)cc1)c1ccc(F)cc1,0.315